Computed interaction energies of C[O-] and N#N, O···N (gas phase, molecules kept rigid in the shapes that they have in contact, zero with the same shapes far apart, machine-learned potential, ±0.4 kJ/mol)

distance (Å): interaction energy (kJ/mol)
- 2.27: -7
- 2.47: -17
- 2.67: -19
- 2.87: -17
- 3.07: -15
- 3.37: -12
- 3.67: -9
- 4.17: -6
- 4.67: -4
- 5.67: -2
- 6.67: -1
- 8.67: 0